Distorted molecules, calculated positions (Å), relaxed positions (Å), forces (eV/Å, ±0.009) and work on the way back, half of force times distance (eV). Atoms in the order of the SMILES, hydrogens last

## C/C=C/C=C\N(C)C

atom  x (Å)   y (Å)   z (Å)   x0 (Å)  y0 (Å)  z0 (Å)  Fx (eV/Å)  Fy (eV/Å)  Fz (eV/Å)  work (eV)
C1    2.181   -1.570  -2.562  2.197   -1.512  -2.589  0.332      3.778      -0.912     0.125
C2    2.053   -0.548  -1.488  2.118   -0.520  -1.474  3.769      1.824      0.337      0.150
C3    1.007   -0.313  -0.710  1.029   -0.319  -0.716  2.415      1.288      0.511      0.021
C4    0.979   0.642   0.360   0.988   0.671   0.346   2.240      0.728      -1.439     0.031
C5    0.002   0.988   1.164   0.023   1.016   1.229   -1.167     1.992      3.126      0.117
N6    -1.260  0.474   1.426   -1.222  0.480   1.506   1.805      2.557      1.938      0.119
C7    -1.674  -0.605  0.698   -1.742  -0.600  0.704   -7.030     4.177      -1.085     0.246
C8    -2.276  1.465   1.904   -2.228  1.442   1.913   2.018      -2.193     -1.136     0.069
H9    2.408   -0.999  -3.494  2.405   -1.023  -3.542  -0.011     -0.550     0.405      -0.003
H10   2.976   -2.199  -2.390  2.999   -2.233  -2.421  1.586      -1.665     0.392      0.040
H11   1.283   -2.029  -2.726  1.262   -2.062  -2.688  -2.149     -1.619     -0.301     0.044
H12   3.075   0.120   -1.325  3.006   0.072   -1.276  -2.686     -1.619     -0.307     0.124
H13   0.226   -0.916  -0.865  0.152   -0.913  -0.935  -3.061     -2.065     -0.499     0.128
H14   1.879   1.307   0.451   1.898   1.249   0.452   -0.796     -0.939     -0.091     0.020
H15   0.301   1.809   1.890   0.255   1.841   1.891   -0.731     -0.930     -0.920     0.001
H16   -1.142  -1.372  0.705   -1.037  -1.425  0.692   5.370      -6.213     0.254      0.445
H17   -2.607  -0.952  1.146   -2.670  -0.949  1.156   -0.286     -0.018     -0.080     0.009
H18   -1.927  -0.371  -0.333  -1.956  -0.298  -0.329  -0.060     0.113      -0.538     0.004
H19   -2.686  1.900   1.049   -2.655  1.984   1.060   -0.904     1.193      -1.288     0.029
H20   -1.786  2.173   2.514   -1.785  2.167   2.591   0.346      0.725      0.692      0.025
H21   -3.023  0.924   2.402   -3.034  0.928   2.434   -1.000     -0.563     0.939      0.019

Sum of the work: 1.762 eV. Energy above the relaxed shape: 1.713 eV

## C#CC[C@H]1CC[C@H]1CC=C

atom  x (Å)   y (Å)   z (Å)   x0 (Å)  y0 (Å)  z0 (Å)  Fx (eV/Å)  Fy (eV/Å)  Fz (eV/Å)  work (eV)
C1    -1.830  3.464   0.250   -1.830  3.464   0.250   -0.015     0.017      -0.002     0.000
C2    -1.262  2.414   0.418   -1.262  2.414   0.418   0.002      -0.022     -0.008     0.000
C3    -0.569  1.135   0.568   -0.569  1.135   0.568   -0.010     0.027      0.010      0.000
C4    -0.236  0.522   -0.790  -0.236  0.522   -0.790  0.009      0.007      0.004      0.000
C5    0.896   1.286   -1.516  0.896   1.286   -1.516  -0.022     -0.045     -0.042     0.000
C6    1.905   0.261   -0.951  1.905   0.261   -0.951  0.035      -0.039     0.093      0.000
C7    0.721   -0.701  -0.712  0.721   -0.701  -0.712  -0.397     -0.064     -0.064     0.000
C8    0.730   -1.603  0.509   0.730   -1.603  0.509   2.876      2.513      1.314      0.000
C9    -0.443  -2.234  0.887   -0.521  -2.416  0.629   1.227      -5.380     -12.440    2.046
C10   -1.319  -2.431  1.696   -1.319  -2.431  1.696   -4.976     0.450      7.757      0.000
H11   -2.335  4.387   0.112   -2.335  4.387   0.112   0.010      -0.010     0.007      0.000
H12   -1.194  0.451   1.145   -1.194  0.451   1.145   0.000      0.025      -0.003     0.000
H13   0.346   1.298   1.143   0.346   1.298   1.143   0.003      -0.007     0.005      0.000
H14   -1.158  0.374   -1.349  -1.158  0.374   -1.349  0.005      -0.015     -0.003     0.000
H15   1.024   2.333   -1.251  1.024   2.333   -1.251  0.012      0.003      0.014      0.000
H16   0.805   1.202   -2.598  0.805   1.202   -2.598  0.001      0.002      0.018      0.000
H17   2.708   -0.077  -1.602  2.708   -0.077  -1.602  -0.004     -0.010     -0.005     0.000
H18   2.336   0.599   -0.008  2.336   0.599   -0.008  0.004      0.004      -0.005     0.000
H19   0.569   -1.309  -1.607  0.569   -1.309  -1.607  -0.043     -0.052     0.052      0.000
H20   1.593   -2.274  0.428   1.593   -2.274  0.428   -0.310     -0.140     0.083      0.000
H21   0.877   -1.016  1.418   0.877   -1.016  1.418   1.139      0.828      0.062      0.000
H22   -0.784  -3.023  -0.233  -0.784  -3.023  -0.233  0.881      1.846      2.466      0.000
H23   -2.212  -3.038  1.725   -2.212  -3.038  1.725   0.306      0.004      -0.433     0.000
H24   -1.092  -1.839  2.574   -1.092  -1.839  2.574   -0.733     0.059      1.120      0.000

Sum of the work: 2.046 eV. Energy above the relaxed shape: 2.491 eV